# Geometry (calculated, isolated molecules, Å, at the energy minimum)

21
C6H11NO3
H 1.909 0.015 -1.843
C 1.637 1.383 -0.193
C -0.498 -2.221 0.271
H 2.013 0.678 0.548
N -1.230 -0.298 -1.314
C -1.324 -1.580 1.362
H 2.486 1.980 -0.529
H 0.185 2.985 -0.301
H -0.249 1.691 0.823
C 0.001 -0.339 -1.014
H -2.829 -1.936 2.405
O -2.356 -2.379 1.690
C 1.104 0.600 -1.396
H 0.997 2.855 1.257
H 0.042 -3.064 0.698
O 0.477 -1.334 -0.225
H 0.725 1.287 -2.152
H -1.162 -2.570 -0.516
C 0.579 2.280 0.433
O -1.092 -0.535 1.902
H -1.417 0.503 -1.906

Structure: CCCC(=N)OCC(=O)O

31
C12H17NO
H -0.073 0.497 -5.722
H -0.022 1.840 0.923
H 0.026 -1.899 4.919
C -1.861 0.441 -2.742
H 0.161 0.928 -3.268
H -2.220 1.470 -2.802
C 1.184 -0.347 2.128
C 2.311 0.256 2.682
H -2.591 -1.432 -1.178
H -1.187 0.516 1.158
C 0.668 -1.293 4.296
H 3.501 0.556 4.442
N -1.970 -0.860 -0.616
C 0.364 -1.123 2.951
H -0.513 -1.595 2.526
C 1.798 -0.689 4.839
H -1.293 1.647 -5.181
H 0.499 -1.078 0.237
H -1.735 -0.032 -5.478
C 2.619 0.086 4.029
C -0.332 0.857 0.577
C -0.634 0.281 -3.639
H 2.955 0.857 2.054
C -1.560 0.126 -1.306
H 2.036 -0.823 5.884
O -0.732 1.051 -0.784
H 1.670 0.241 0.125
C -0.950 0.617 -5.088
H -0.269 -0.745 -3.565
C 0.815 -0.137 0.686
H -2.662 -0.214 -3.085

Structure: CCCC(=N)OCCc1ccccc1

19
C5H11NOS
H 1.887 -0.479 -0.986
H -0.372 3.445 -1.106
C 1.326 -0.454 -0.051
N 0.231 1.699 0.590
H -1.970 1.710 -0.377
C 0.330 0.664 -0.140
S -0.968 2.920 -2.182
H -0.591 -2.825 1.636
H -2.283 0.980 -1.981
H 0.018 -2.042 -0.660
H -0.948 -1.109 1.462
H 2.025 -0.229 0.755
C -0.144 -1.845 1.479
C 0.661 -1.810 0.189
C -1.541 1.438 -1.337
H 0.489 -1.624 2.340
H 1.440 -2.573 0.216
O -0.539 0.447 -1.150
H 0.952 1.686 1.303

Structure: CCCC(=N)OCS

28
C11H14ClNO
H 2.139 1.929 2.044
C -2.272 -0.948 -1.798
H -0.686 3.046 -0.227
H 1.432 -1.962 -1.350
H 0.010 3.166 2.147
N 2.256 -0.390 0.790
Cl -2.038 -0.659 -4.471
C 0.125 2.413 0.130
H 0.068 1.465 -0.405
C -1.423 -1.029 -2.895
C -0.438 -1.626 -0.368
C 1.315 0.052 1.519
C 0.031 2.203 1.635
H -0.900 1.692 1.879
H -0.630 -2.496 1.583
C 0.393 -1.696 -1.482
H 1.068 1.230 3.261
H -3.303 -0.658 -1.934
H 1.043 -2.415 0.975
C 1.202 1.390 2.190
H 2.994 0.304 0.731
H 1.068 2.892 -0.139
H -2.424 -1.193 0.322
C -0.095 -1.404 -2.752
C 0.083 -1.907 1.012
O 0.211 -0.686 1.761
H 0.544 -1.460 -3.620
C -1.771 -1.251 -0.539

Structure: CCCC(=N)OCc1ccc(Cl)cc1

30
C11H16N2O
H -0.587 -1.065 0.749
N -0.061 2.031 1.776
C 0.486 -0.953 -2.685
H -1.497 -2.377 1.494
H 1.282 -0.570 3.324
O 1.643 0.590 1.278
H -0.952 -1.542 3.759
H -0.778 2.162 2.482
C 1.840 1.307 0.041
N -1.579 -0.905 -3.957
H -0.541 2.279 -0.851
H 1.660 2.366 0.210
H 2.240 -0.901 -1.465
C 0.616 0.990 2.050
H 0.209 0.600 4.096
C 0.384 0.029 3.184
H -1.117 -1.486 -4.637
H -2.011 1.331 -2.597
H 0.776 -1.864 -3.192
H 2.888 1.140 -0.195
C -0.814 -0.882 2.901
H 0.258 -2.303 1.669
C -0.652 -1.704 1.630
H -2.201 -0.250 -4.400
C -0.719 -0.331 -3.018
C 0.957 0.764 -1.040
H -1.716 -0.270 2.829
C 1.308 -0.407 -1.710
C -1.076 0.843 -2.351
C -0.248 1.380 -1.375

Structure: CCCC(=N)OCc1ccc(N)cc1

21
C6H11NO3
H -1.090 1.401 1.466
O -2.319 -1.703 2.753
C 2.459 0.829 -1.591
H 0.780 1.741 0.392
O -1.934 -3.674 1.814
H 3.015 1.189 -0.725
H 3.078 0.978 -2.472
H -2.090 -0.765 2.548
C 0.254 1.413 -0.509
C -0.832 -0.335 0.668
H -0.668 1.989 -0.613
C 1.135 1.565 -1.727
C -1.814 -2.479 1.802
C -1.066 -1.816 0.648
H 1.309 2.633 -1.873
H 0.588 1.209 -2.601
N -1.316 0.420 1.569
H 2.298 -0.240 -1.467
O -0.073 0.026 -0.378
H -0.104 -2.319 0.559
H -1.609 -2.063 -0.264

Structure: CCCOC(=N)CC(=O)O